Enthalpies of homolysis, calculated (gas phase, 298.15 K, ±2 kJ/mol):

**C=C(C=Cc1ccc(OC)cc1)C1CCC1**

bond,radicals formed,enthalpy of homolysis (kJ/mol)
C-O,C=C(C=Cc1ccc([O])cc1)C1CCC1 + methyl radical ([CH3]),251.1
C-H,C=C(C=Cc1ccc(OC)cc1)[C]1CCC1 + hydrogen atom ([H]),364.7
C-C,C=[C]C=Cc1ccc(OC)cc1 + [CH]1CCC1,369.8
C-H,[CH2]Oc1ccc(C=CC(=C)C2CCC2)cc1 + hydrogen atom ([H]),408.2
C-H,C=C(C=Cc1ccc(OC)cc1)C1[CH]CC1 + hydrogen atom ([H]),419.6
C-H,C=C(C=Cc1ccc(OC)cc1)C1C[CH]C1 + hydrogen atom ([H]),420.4
C-O,C=C(C=Cc1cc[c]cc1)C1CCC1 + methoxy radical (C[O]),427.3
C-H,C=C([C]=Cc1ccc(OC)cc1)C1CCC1 + hydrogen atom ([H]),428.7
C-H,C=C(C=[C]c1ccc(OC)cc1)C1CCC1 + hydrogen atom ([H]),433.8
C-H,C=C(C=Cc1[c]cc(OC)cc1)C1CCC1 + hydrogen atom ([H]),468.4
C-H,[CH]=C(C=Cc1ccc(OC)cc1)C1CCC1 + hydrogen atom ([H]),470.2
C-H,C=C(C=Cc1c[c]c(OC)cc1)C1CCC1 + hydrogen atom ([H]),470.6
C-C,C=[C]C1CCC1 + [CH]=Cc1ccc(OC)cc1,474.9
C-C,[CH]=CC(=C)C1CCC1 + COc1cc[c]cc1,495.1

**C=C(C=Cc1ccc(OC)cc1)c1cccs1**

bond,radicals formed,enthalpy of homolysis (kJ/mol)
C-O,C=C(C=Cc1ccc([O])cc1)c1cccs1 + methyl radical ([CH3]),251.5
C-H,[CH2]Oc1ccc(C=CC(=C)c2cccs2)cc1 + hydrogen atom ([H]),408.1
C-O,C=C(C=Cc1cc[c]cc1)c1cccs1 + methoxy radical (C[O]),426.8
C-H,C=C([C]=Cc1ccc(OC)cc1)c1cccs1 + hydrogen atom ([H]),427.4
C-H,C=C(C=[C]c1ccc(OC)cc1)c1cccs1 + hydrogen atom ([H]),435.3
C-C,C=[C]c1cccs1 + [CH]=Cc1ccc(OC)cc1,443.5
C-C,C=[C]C=Cc1ccc(OC)cc1 + [c]1cccs1,445.1
C-H,C=C(C=Cc1[c]cc(OC)cc1)c1cccs1 + hydrogen atom ([H]),467.4
C-H,C=C(C=Cc1c[c]c(OC)cc1)c1cccs1 + hydrogen atom ([H]),470.3
C-H,[CH]=C(C=Cc1ccc(OC)cc1)c1cccs1 + hydrogen atom ([H]),473.1
C-H,C=C(C=Cc1ccc(OC)cc1)c1[c]ccs1 + hydrogen atom ([H]),480.5
C-H,C=C(C=Cc1ccc(OC)cc1)c1c[c]cs1 + hydrogen atom ([H]),482.0
C-H,C=C(C=Cc1ccc(OC)cc1)c1cc[c]s1 + hydrogen atom ([H]),490.7
C-C,[CH]=CC(=C)c1cccs1 + COc1cc[c]cc1,498.9

**C=C(C=Cc1ccc([N+](=O)[O-])cc1)C1CCC1**

bond,radicals formed,enthalpy of homolysis (kJ/mol)
C-N,C=C(C=Cc1cc[c]cc1)C1CCC1 + O=[N+][O-],311.3
C-H,C=C(C=Cc1ccc([N+](=O)[O-])cc1)[C]1CCC1 + hydrogen atom ([H]),364.5
C-C,C=[C]C=Cc1ccc([N+](=O)[O-])cc1 + [CH]1CCC1,367.4
C-H,C=C(C=Cc1ccc([N+](=O)[O-])cc1)C1[CH]CC1 + hydrogen atom ([H]),419.1
C-H,C=C(C=Cc1ccc([N+](=O)[O-])cc1)C1C[CH]C1 + hydrogen atom ([H]),420.8
C-H,C=C([C]=Cc1ccc([N+](=O)[O-])cc1)C1CCC1 + hydrogen atom ([H]),427.2
C-H,C=C(C=[C]c1ccc([N+](=O)[O-])cc1)C1CCC1 + hydrogen atom ([H]),429.2
C-H,[CH]=C(C=Cc1ccc([N+](=O)[O-])cc1)C1CCC1 + hydrogen atom ([H]),470.5
C-H,C=C(C=Cc1[c]cc([N+](=O)[O-])cc1)C1CCC1 + hydrogen atom ([H]),475.3
C-C,C=[C]C1CCC1 + [CH]=Cc1ccc([N+](=O)[O-])cc1,476.8
C-H,C=C(C=Cc1c[c]c([N+](=O)[O-])cc1)C1CCC1 + hydrogen atom ([H]),483.3
C-C,[CH]=CC(=C)C1CCC1 + O=[N+]([O-])c1cc[c]cc1,495.4

**C=C(C=Cc1ccco1)SC**

bond,radicals formed,enthalpy of homolysis (kJ/mol)
C-S,C=C([S])C=Cc1ccco1 + methyl radical ([CH3]),281.4
C-S,C=[C]C=Cc1ccco1 + C[S],288.5
C-H,[CH2]SC(=C)C=Cc1ccco1 + hydrogen atom ([H]),394.1
C-H,C=C([C]=Cc1ccco1)SC + hydrogen atom ([H]),434.5
C-H,C=C(C=[C]c1ccco1)SC + hydrogen atom ([H]),442.1
C-C,C=[C]SC + [CH]=Cc1ccco1,462.7
C-H,[CH]=C(C=Cc1ccco1)SC + hydrogen atom ([H]),462.9
C-H,C=C(C=Cc1cc[c]o1)SC + hydrogen atom ([H]),501.0
C-H,C=C(C=Cc1c[c]co1)SC + hydrogen atom ([H]),502.0
C-H,C=C(C=Cc1[c]cco1)SC + hydrogen atom ([H]),502.4
C-C,[CH]=CC(=C)SC + [c]1ccco1,539.4

**C=C(C=Cc1cccs1)[Si](C)(C)C**

bond,radicals formed,enthalpy of homolysis (kJ/mol)
C-Si,C=[C]C=Cc1cccs1 + C[Si](C)C,351.9
C-Si,C=C(C=Cc1cccs1)[Si](C)C + methyl radical ([CH3]),377.4
C-H,C=C([C]=Cc1cccs1)[Si](C)(C)C + hydrogen atom ([H]),412.0
C-H,C=C(C=[C]c1cccs1)[Si](C)(C)C + hydrogen atom ([H]),418.1
C-H,[CH2][Si](C)(C)C(=C)C=Cc1cccs1 + hydrogen atom ([H]),422.0
C-C,C=[C][Si](C)(C)C + [CH]=Cc1cccs1,446.7
C-H,[CH]=C(C=Cc1cccs1)[Si](C)(C)C + hydrogen atom ([H]),453.8
C-H,C=C(C=Cc1[c]ccs1)[Si](C)(C)C + hydrogen atom ([H]),482.1
C-H,C=C(C=Cc1c[c]cs1)[Si](C)(C)C + hydrogen atom ([H]),482.2
C-H,C=C(C=Cc1cc[c]s1)[Si](C)(C)C + hydrogen atom ([H]),486.8
C-C,[CH]=CC(=C)[Si](C)(C)C + [c]1cccs1,509.3

**C=C(C=Cc1ccncc1)c1ccc(Cl)cc1**

bond,radicals formed,enthalpy of homolysis (kJ/mol)
C-Cl,C=C(C=Cc1ccncc1)c1cc[c]cc1 + chlorine atom ([Cl]),406.0
C-C,C=[C]C=Cc1ccncc1 + Clc1cc[c]cc1,425.3
C-H,C=C([C]=Cc1ccncc1)c1ccc(Cl)cc1 + hydrogen atom ([H]),426.1
C-H,C=C(C=[C]c1ccncc1)c1ccc(Cl)cc1 + hydrogen atom ([H]),438.6
C-H,C=C(C=Cc1c[c]ncc1)c1ccc(Cl)cc1 + hydrogen atom ([H]),449.9
C-C,C=[C]c1ccc(Cl)cc1 + [CH]=Cc1ccncc1,452.1
C-H,C=C(C=Cc1[c]cncc1)c1ccc(Cl)cc1 + hydrogen atom ([H]),470.7
C-H,C=C(C=Cc1ccncc1)c1[c]cc(Cl)cc1 + hydrogen atom ([H]),472.1
C-H,[CH]=C(C=Cc1ccncc1)c1ccc(Cl)cc1 + hydrogen atom ([H]),474.6
C-H,C=C(C=Cc1ccncc1)c1c[c]c(Cl)cc1 + hydrogen atom ([H]),478.6
C-C,[CH]=CC(=C)c1ccc(Cl)cc1 + [c]1ccncc1,490.8

**C=C(Cl)C=CC(F)(F)F**

bond,radicals formed,enthalpy of homolysis (kJ/mol)
C-Cl,C=[C]C=CC(F)(F)F + chlorine atom ([Cl]),358.5
C-H,C=C(Cl)[C]=CC(F)(F)F + hydrogen atom ([H]),446.6
C-F,C=C(Cl)C=C[C](F)F + fluorine atom ([F]),459.8
C-C,[CH]=CC(=C)Cl + F[C](F)F,462.0
C-H,[CH]=C(Cl)C=CC(F)(F)F + hydrogen atom ([H]),473.0
C-H,C=C(Cl)C=[C]C(F)(F)F + hydrogen atom ([H]),482.4
C-C,C=[C]Cl + [CH]=CC(F)(F)F,484.5

**C=C(Cl)C=CC(F)F**

bond,radicals formed,enthalpy of homolysis (kJ/mol)
C-H,C=C(Cl)C=C[C](F)F + hydrogen atom ([H]),353.7
C-Cl,C=[C]C=CC(F)F + chlorine atom ([Cl]),359.1
C-F,C=C(Cl)C=C[CH]F + fluorine atom ([F]),416.4
C-H,C=C(Cl)[C]=CC(F)F + hydrogen atom ([H]),441.9
C-C,[CH]=CC(=C)Cl + F[CH]F,443.4
C-H,[CH]=C(Cl)C=CC(F)F + hydrogen atom ([H]),472.3
C-H,C=C(Cl)C=[C]C(F)F + hydrogen atom ([H]),476.9
C-C,C=[C]Cl + [CH]=CC(F)F,480.1